Vibrations, computed (isolated molecules, harmonic)

**CCO[C@]12OCC[C@@H]1[C@H]1[C@@H](NCC[C@H]1O)[C@@H]2C(=O)NC1CCC1, C17H28N2O4**

Harmonic vibrations (cm^-1): 34, 38, 50, 66, 79, 96, 106, 122, 129, 150, 152, 167, 187, 198, 232, 242, 251, 266, 294, 318, 334, 373, 381, 403, 411, 441, 466, 470, 492, 524, 559, 591, 608, 630, 646, 709, 731, 746, 760, 772, 793, 807, 816, 826, 833, 847, 865, 891, 914, 916, 933, 934, 943, 949, 957, 968, 970, 1000, 1003, 1022, 1040, 1062, 1063, 1080, 1094, 1099, 1105, 1133, 1150, 1162, 1169, 1175, 1183, 1192, 1199, 1202, 1216, 1222, 1231, 1239, 1256, 1256, 1259, 1260, 1263, 1280, 1291, 1296, 1303, 1322, 1323, 1328, 1334, 1357, 1363, 1373, 1378, 1383, 1389, 1406, 1411, 1414, 1420, 1433, 1438, 1459, 1477, 1478, 1489, 1490, 1494, 1503, 1504, 1506, 1518, 1524, 1525, 1609, 1733, 3006, 3015, 3032, 3035, 3040, 3043, 3048, 3053, 3067, 3068, 3073, 3075, 3080, 3083, 3086, 3087, 3105, 3106, 3116, 3126, 3128, 3130, 3142, 3145, 3154, 3459, 3475, 3710
Zero-point energy: 1184 kJ/mol
Entropy at 298.15 K (vibrations below 60 cm^-1 counted as 60): 632.0 J/(mol K)
Rotational constants (GHz): 0.371, 0.208, 0.167

**CCO[C@H]1[C@H](B(O)O)[C@H](OC(F)(F)F)[C@@H]1C(F)F, C8H12BF5O4**

Harmonic vibrations (cm^-1): 20, 34, 41, 55, 68, 76, 89, 105, 108, 147, 179, 193, 204, 254, 263, 278, 341, 384, 414, 439, 459, 486, 499, 524, 549, 582, 608, 620, 637, 653, 684, 704, 788, 802, 834, 873, 899, 944, 982, 991, 1017, 1027, 1046, 1071, 1075, 1107, 1117, 1130, 1146, 1162, 1186, 1190, 1203, 1211, 1256, 1263, 1288, 1303, 1312, 1338, 1347, 1389, 1393, 1401, 1412, 1422, 1423, 1435, 1444, 1498, 1504, 1520, 3016, 3047, 3059, 3089, 3104, 3113, 3119, 3124, 3125, 3137, 3851, 3853
Zero-point energy: 581 kJ/mol
Entropy at 298.15 K (vibrations below 60 cm^-1 counted as 60): 582.1 J/(mol K)
Rotational constants (GHz): 0.573, 0.274, 0.261

**CCO[C@H]1[C@H](B(O)O)[C@@H](OC(F)(F)F)[C@H]1C(F)F, C8H12BF5O4**

Harmonic vibrations (cm^-1): 26, 35, 42, 46, 52, 74, 85, 96, 139, 146, 167, 187, 200, 238, 258, 282, 305, 352, 403, 431, 439, 459, 506, 532, 558, 571, 590, 623, 640, 675, 686, 693, 702, 826, 848, 869, 904, 912, 976, 1014, 1026, 1036, 1067, 1094, 1105, 1118, 1123, 1145, 1167, 1179, 1185, 1194, 1202, 1228, 1240, 1272, 1277, 1293, 1313, 1317, 1336, 1370, 1383, 1409, 1413, 1441, 1445, 1454, 1468, 1494, 1509, 1531, 3006, 3011, 3051, 3053, 3066, 3102, 3110, 3121, 3132, 3139, 3849, 3864
Zero-point energy: 580 kJ/mol
Entropy at 298.15 K (vibrations below 60 cm^-1 counted as 60): 587.0 J/(mol K)
Rotational constants (GHz): 0.513, 0.303, 0.204

**CCO[C@H]1[C@H](B(O)O)[C@@H](OC(F)(F)F)[C@@H]1C(F)F, C8H12BF5O4**

Harmonic vibrations (cm^-1): 21, 29, 36, 51, 55, 69, 74, 86, 105, 113, 175, 183, 213, 239, 252, 286, 303, 354, 383, 437, 456, 463, 480, 542, 553, 556, 573, 605, 631, 654, 683, 694, 725, 828, 851, 890, 916, 942, 1020, 1023, 1028, 1038, 1077, 1084, 1103, 1108, 1122, 1142, 1162, 1172, 1180, 1190, 1199, 1208, 1238, 1266, 1267, 1296, 1307, 1310, 1358, 1383, 1392, 1407, 1414, 1419, 1440, 1444, 1463, 1494, 1509, 1532, 2989, 3016, 3026, 3052, 3059, 3086, 3105, 3123, 3134, 3138, 3849, 3864
Zero-point energy: 579 kJ/mol
Entropy at 298.15 K (vibrations below 60 cm^-1 counted as 60): 594.0 J/(mol K)
Rotational constants (GHz): 0.468, 0.285, 0.231

**CCO[C@H]1[C@H](Br)[C@@H](CC(=O)[C@H]2CCNC2)CN1C, C13H23BrN2O2**

Harmonic vibrations (cm^-1): 17, 24, 39, 42, 52, 58, 80, 88, 105, 121, 164, 194, 214, 230, 243, 262, 276, 290, 317, 337, 346, 391, 399, 456, 506, 573, 602, 624, 658, 720, 739, 773, 813, 832, 859, 868, 874, 883, 915, 931, 936, 943, 969, 1003, 1035, 1037, 1041, 1056, 1076, 1101, 1109, 1128, 1131, 1145, 1151, 1163, 1171, 1193, 1201, 1208, 1220, 1224, 1237, 1258, 1262, 1267, 1281, 1308, 1315, 1319, 1322, 1336, 1344, 1354, 1369, 1380, 1397, 1402, 1404, 1422, 1430, 1454, 1478, 1486, 1492, 1493, 1498, 1500, 1507, 1511, 1515, 1528, 1535, 1750, 2946, 2955, 2959, 3015, 3031, 3047, 3049, 3050, 3067, 3070, 3071, 3073, 3082, 3089, 3106, 3111, 3118, 3129, 3130, 3132, 3136, 3139, 3499
Zero-point energy: 941 kJ/mol
Entropy at 298.15 K (vibrations below 60 cm^-1 counted as 60): 612.6 J/(mol K)
Rotational constants (GHz): 0.542, 0.168, 0.143

**CCO[C@H]1[C@H](Br)[C@@H](CC(=O)[C@@H]2CCNC2)CN1C, C13H23BrN2O2**

Harmonic vibrations (cm^-1): 8, 18, 36, 37, 59, 68, 83, 92, 123, 156, 186, 208, 211, 218, 242, 250, 256, 298, 305, 317, 323, 357, 437, 457, 527, 551, 580, 616, 646, 689, 735, 769, 822, 826, 858, 867, 896, 907, 929, 937, 949, 965, 975, 999, 1004, 1018, 1049, 1068, 1073, 1084, 1091, 1119, 1119, 1129, 1152, 1154, 1163, 1188, 1190, 1191, 1208, 1230, 1234, 1247, 1251, 1264, 1269, 1287, 1312, 1318, 1320, 1337, 1342, 1364, 1376, 1384, 1402, 1405, 1412, 1415, 1442, 1448, 1460, 1463, 1493, 1499, 1503, 1508, 1512, 1516, 1529, 1529, 1533, 1762, 2965, 2972, 2973, 2977, 2988, 3022, 3025, 3034, 3050, 3062, 3068, 3076, 3081, 3086, 3089, 3094, 3119, 3120, 3126, 3129, 3135, 3160, 3548
Zero-point energy: 939 kJ/mol
Entropy at 298.15 K (vibrations below 60 cm^-1 counted as 60): 607.5 J/(mol K)
Rotational constants (GHz): 0.438, 0.210, 0.188